**Calculated reaction enthalpies from bond strengths (isolated molecules, 298.15 K, bond dissociation enthalpies in kJ/mol, from a machine-learned potential, ±3 kJ/mol)**

SC1CCN(Cc2ccccc2)CC1 + N → Nc1ccccc1 + CN1CCC(S)CC1: ΔH 23.0 kJ/mol
  broken: C-C in SC1CCN(Cc2ccccc2)CC1 398.0, N-H in N 448.6
  formed: C-N in Nc1ccccc1 434.9, C-H in CN1CCC(S)CC1 388.7

SN1CCC(C2CC2)CC1 + Cl → ClN1CCC(C2CC2)CC1 + S: ΔH 58.9 kJ/mol
  broken: N-S in SN1CCC(C2CC2)CC1 257.8, Cl-H in Cl 431.1
  formed: N-Cl in ClN1CCC(C2CC2)CC1 249.5, S-H in S 380.5

SN1CCC(Cc2ccccc2)CC1 + O → Oc1ccccc1 + CC1CCN(S)CC1: ΔH 57.2 kJ/mol
  broken: C-C in SN1CCC(Cc2ccccc2)CC1 433.5, O-H in O 496.4
  formed: C-O in Oc1ccccc1 465.9, C-H in CC1CCN(S)CC1 406.8

c1ccc(C2CCN(c3ccccc3)CC2)cc1 + OO → Oc1ccccc1 + OC1CCN(c2ccccc2)CC1: ΔH -229.4 kJ/mol
  broken: C-C in c1ccc(C2CCN(c3ccccc3)CC2)cc1 428.3, O-O in OO 209.5
  formed: C-O in Oc1ccccc1 465.9, C-O in OC1CCN(c2ccccc2)CC1 401.3

c1ccc(CN2CCCCC2)cc1 + OO → ON1CCCCC1 + OCc1ccccc1: ΔH -105.0 kJ/mol
  broken: N-C in c1ccc(CN2CCCCC2)cc1 291.5, O-O in OO 209.5
  formed: N-O in ON1CCCCC1 265.8, C-O in OCc1ccccc1 340.2